Conformers of CO/C=C(\O)C[Si](C)(C)C, computed (isolated molecules, atoms numbered as in the SMILES, hydrogens last, ±0.1 kcal/mol)

| conformer | shape | relative energy (kcal/mol) |
| --- | --- | --- |
| 1 | C1-O2-C3-C4 -135°; C3-C4-O5-H15 -2°; C3-C4-C6-Si7 -118°; C4-C6-Si7-C8 164° | 0.00 |
| 2 | C1-O2-C3-C4 -139°; C3-C4-O5-H15 0°; C3-C4-C6-Si7 -6°; C4-C6-Si7-C8 -59° | 1.88 |